Conformers (computed, gas phase, atoms numbered as in the SMILES, hydrogens last, ±0.4 kJ/mol)

**O=C[C@H](O)[C@H]1CCCNCS1**

{"conformer": "1", "shape": "O1-C2-C3-O4 0°; C2-C3-O4-H14 2°; C2-C3-C5-C6 168°; hydrogen bond O4-H···O1 1.99 Å", "energy_above_the_lowest_kj_per_mol": 0.00}
{"conformer": "2", "shape": "O1-C2-C3-O4 1°; C2-C3-O4-H14 0°; C2-C3-C5-C6 176°; hydrogen bond O4-H···O1 2.00 Å", "energy_above_the_lowest_kj_per_mol": 1.38}
{"conformer": "3", "shape": "O1-C2-C3-O4 -1°; C2-C3-O4-H14 -3°; C2-C3-C5-C6 -80°; hydrogen bond O4-H···O1 2.04 Å", "energy_above_the_lowest_kj_per_mol": 5.72}
{"conformer": "4", "shape": "O1-C2-C3-O4 167°; C2-C3-O4-H14 171°; C2-C3-C5-C6 59°", "energy_above_the_lowest_kj_per_mol": 8.92}

**O=C[C@H](O)[C@@H]1CCCNCS1**

{"conformer": "1", "shape": "O1-C2-C3-O4 -6°; C2-C3-O4-H14 3°; C2-C3-C5-C6 -177°; hydrogen bond O4-H···O1 2.03 Å", "energy_above_the_lowest_kj_per_mol": 0.00}
{"conformer": "2", "shape": "O1-C2-C3-O4 -1°; C2-C3-O4-H14 2°; C2-C3-C5-C6 65°; hydrogen bond O4-H···O1 2.03 Å", "energy_above_the_lowest_kj_per_mol": 2.26}
{"conformer": "3", "shape": "O1-C2-C3-O4 167°; C2-C3-O4-H14 -72°; C2-C3-C5-C6 -161°", "energy_above_the_lowest_kj_per_mol": 5.88}
{"conformer": "4", "shape": "O1-C2-C3-O4 2°; C2-C3-O4-H14 1°; C2-C3-C5-C6 56°; hydrogen bond O4-H···O1 2.02 Å", "energy_above_the_lowest_kj_per_mol": 6.92}
{"conformer": "5", "shape": "O1-C2-C3-O4 -1°; C2-C3-O4-H14 2°; C2-C3-C5-C6 53°; hydrogen bond O4-H···O1 2.02 Å", "energy_above_the_lowest_kj_per_mol": 8.42}

**NCC1CCN(c2ccccc2)CC1**

{"conformer": "1", "shape": "H15-N1-C2-C3 173°; N1-C2-C3-C4 -65°; C5-N6-C7-C8 161°", "energy_above_the_lowest_kj_per_mol": 0.00}
{"conformer": "2", "shape": "H15-N1-C2-C3 69°; N1-C2-C3-C4 -58°; C5-N6-C7-C8 14°", "energy_above_the_lowest_kj_per_mol": 1.85}
{"conformer": "3", "shape": "H15-N1-C2-C3 165°; N1-C2-C3-C4 66°; C5-N6-C7-C8 -156°", "energy_above_the_lowest_kj_per_mol": 3.00}
{"conformer": "4", "shape": "H15-N1-C2-C3 -59°; N1-C2-C3-C4 60°; C5-N6-C7-C8 177°", "energy_above_the_lowest_kj_per_mol": 4.97}
{"conformer": "5", "shape": "H15-N1-C2-C3 59°; N1-C2-C3-C4 58°; C5-N6-C7-C8 172°", "energy_above_the_lowest_kj_per_mol": 5.42}

**C[C@H]([C@H]1CS[C@H]2NCS[C@@H]12)[C@]12CCCC[C@H]1CNC2**

{"conformer": "1", "shape": "C1-C2-C3-C4 -26°; C1-C2-C11-C12 74°; C2 on C11 equatorial; C19 on C11 axial; C17 on C16 equatorial", "energy_above_the_lowest_kj_per_mol": 0.00}
{"conformer": "2", "shape": "C1-C2-C3-C4 29°; C1-C2-C11-C12 -71°; C2 on C11 axial; C19 on C11 equatorial; C17 on C16 axial", "energy_above_the_lowest_kj_per_mol": 3.69}
{"conformer": "3", "shape": "C1-C2-C3-C4 48°; C1-C2-C11-C12 84°; C2 on C11 equatorial; C19 on C11 axial; C17 on C16 equatorial", "energy_above_the_lowest_kj_per_mol": 3.85}
{"conformer": "4", "shape": "C1-C2-C3-C4 48°; C1-C2-C11-C12 -145°; C2 on C11 equatorial; C19 on C11 axial; C17 on C16 equatorial", "energy_above_the_lowest_kj_per_mol": 8.90}

**C[C@H]([C@H]1CS[C@H]2NCS[C@@H]12)[C@@]12CCCC[C@@H]1CNC2**

{"conformer": "1", "shape": "C1-C2-C3-C4 49°; C1-C2-C11-C12 -152°; C2 on C11 axial; C19 on C11 equatorial; C17 on C16 axial", "energy_above_the_lowest_kj_per_mol": 0.00}
{"conformer": "2", "shape": "C1-C2-C3-C4 -69°; C1-C2-C11-C12 44°; C2 on C11 equatorial; C19 on C11 axial; C17 on C16 equatorial", "energy_above_the_lowest_kj_per_mol": 8.38}
{"conformer": "3", "shape": "C1-C2-C3-C4 43°; C1-C2-C11-C12 69°", "energy_above_the_lowest_kj_per_mol": 12.04}
{"conformer": "4", "shape": "C1-C2-C3-C4 -7°; C1-C2-C11-C12 -170°", "energy_above_the_lowest_kj_per_mol": 15.43}
{"conformer": "5", "shape": "C1-C2-C3-C4 44°; C1-C2-C11-C12 -78°; C2 on C11 equatorial; C19 on C11 axial; C17 on C16 equatorial", "energy_above_the_lowest_kj_per_mol": 16.36}

**C[C@H]([C@H]1CS[C@@H]2NCS[C@H]12)[C@]12CCCC[C@H]1CNC2**

{"conformer": "1", "shape": "C1-C2-C3-C4 -62°; C1-C2-C11-C12 -75°; C2 on C11 axial; C19 on C11 equatorial; C17 on C16 axial", "energy_above_the_lowest_kj_per_mol": 0.00}
{"conformer": "2", "shape": "C1-C2-C3-C4 -59°; C1-C2-C11-C12 -77°; C2 on C11 axial; C19 on C11 equatorial; C17 on C16 axial", "energy_above_the_lowest_kj_per_mol": 0.79}
{"conformer": "3", "shape": "C1-C2-C3-C4 -62°; C1-C2-C11-C12 51°", "energy_above_the_lowest_kj_per_mol": 9.68}
{"conformer": "4", "shape": "C1-C2-C3-C4 24°; C1-C2-C11-C12 -67°; C2 on C11 axial; C19 on C11 equatorial; C17 on C16 axial", "energy_above_the_lowest_kj_per_mol": 11.14}
{"conformer": "5", "shape": "C1-C2-C3-C4 -48°; C1-C2-C11-C12 167°; C2 on C11 axial; C19 on C11 equatorial; C17 on C16 axial", "energy_above_the_lowest_kj_per_mol": 16.59}